**Reaction energies, computed (gas phase, 298.15 K, from a machine-learned potential, ±0.03 eV)**

reaction	type	ΔH (eV)	ΔG (eV)
N#Cc1csc(CN)n1 + chlorine (ClCl) → N#Cc1nc(CN)sc1Cl + hydrogen chloride (Cl)	chlorination of the aromatic ring	-1.076	-1.045
N#Cc1csc(CN)n1 + chlorine (ClCl) → N#Cc1csc(C(N)Cl)n1 + hydrogen chloride (Cl)	chlorination of a saturated carbon	-1.387	-1.340
N#Cc1csc(CN)n1 + water (O) → NCc1nc(C(N)=O)cs1	addition of water to the C≡N bond	-1.055	-0.558
N#Cc1csc(CN)n1 + methane (C) → methylamine (CN) + Cc1nc(C#N)cs1	exchange of groups with methane	0.165	0.069
OCCn1ccnn1 + chlorine (ClCl) → OC(Cl)Cn1ccnn1 + hydrogen chloride (Cl)	chlorination of a saturated carbon	-1.448	-1.416
OCCn1ccnn1 → C=Cn1ccnn1 + water (O)	loss of water	0.420	-0.078
OCCn1ccnn1 + chlorine (ClCl) → OCCn1nncc1Cl + hydrogen chloride (Cl)	chlorination of the aromatic ring	-1.082	-1.058